Bond lengths and angles of O=S(=O)(N[C@H]1CNC[C@@H]2CCCC[C@@H]21)c1ccccc1, calculated (isolated molecules, atoms numbered as in the SMILES, hydrogens last)

bond: length (Å)
- O1=S2: 1.426
- S2=O3: 1.427
- S2-N4: 1.624
- N4-C5: 1.470
- C5-C6: 1.523
- C6-N7: 1.458
- N7-C8: 1.459
- C8-C9: 1.527
- C9-C10: 1.540
- C10-C11: 1.524
- C11-C12: 1.536
- C12-C13: 1.539
- C13-C14: 1.525
- S2-C15: 1.768
- C15:C16: 1.393
- C16:C17: 1.389
- C17:C18: 1.393
- C18:C19: 1.390
- C19:C20: 1.392
- C14-C5: 1.531
- C20:C15: 1.391
- C14-C9: 1.542

angle: value (degrees)
- O1-S2-O3: 122.2
- O1-S2-N4: 106.1
- O1-S2-C15: 107.7
- O3-S2-N4: 107.2
- O3-S2-C15: 106.8
- N4-S2-C15: 105.9
- S2-N4-C5: 119.8
- N4-C5-C6: 108.9
- N4-C5-C14: 109.1
- C6-C5-C14: 111.8
- C5-C6-N7: 107.0
- C6-N7-C8: 109.9
- N7-C8-C9: 111.0
- C8-C9-C10: 109.6